Computed isomers (isolated molecules, 298.15 K, machine-learned potential, ±0.2 kcal/mol)

**C8H6FN3**

isomer: relative enthalpy (kcal/mol)
[N-]=[N+]=N/C=C\c1ccc(F)cc1: 0.0
[N-]=[N+]=N/C=C/c1ccc(F)cc1: 0.2

**C12H15Cl**

CC(C)/C=C/Cc1ccc(Cl)cc1: 0.0
CC(C)/C=C\Cc1ccc(Cl)cc1: 1.3

**C10H21NSi**

C=C(C)/C=C/N(C)C[Si](C)(C)C: 0.0
C=C(C)/C=C\N(C)C[Si](C)(C)C: 6.0